**Calculated molecules in contact (isolated molecules, best geometry found, against the relaxed molecules far apart, ±0.004 eV)**

| pair | energy gained on contact (eV) |
| --- | --- |
| O=NCCF with methane (C) | 0.050 |
| CCN(C)N=O with dimethyl ether (COC) | 0.196 |
| FCCS with acetone (CC(C)=O) | 0.224 |